# Calculated conformers (isolated molecules, atoms numbered as in the SMILES, hydrogens last, from a machine-learned potential, ±0.4 kJ/mol)

## C=C[C@H]1CCN[C@@H]2CCCCC[C@H]2C1

| conformer | shape | energy above the lowest (kJ/mol) |
| --- | --- | --- |
| 1 | C1-C2-C3-C4 114° | 0.0 |
| 2 | C1-C2-C3-C4 114° | 1.2 |
| 3 | C1-C2-C3-C4 0° | 3.6 |
| 4 | C1-C2-C3-C4 -117° | 4.5 |
| 5 | C1-C2-C3-C4 119° | 4.8 |

## C=C[C@H]1CCN[C@@H]2CCCCC[C@@H]2C1

| conformer | shape | energy above the lowest (kJ/mol) |
| --- | --- | --- |
| 1 | C1-C2-C3-C4 2° | 0.0 |
| 2 | C1-C2-C3-C4 126° | 2.7 |
| 3 | C1-C2-C3-C4 -144° | 3.9 |
| 4 | C1-C2-C3-C4 120° | 7.8 |
| 5 | C1-C2-C3-C4 120° | 8.8 |

## C=C[C@H]1CCNC[C@]1(C#N)NC(=O)N[C@@H]1CCCNC1

| conformer | shape | energy above the lowest (kJ/mol) |
| --- | --- | --- |
| 1 | C1-C2-C3-C4 121°; C7-C8-N11-C12 69°; C8-N11-C12-O13 -16°; N11-C12-N14-C15 -175°; C12-N14-C15-C16 -158° | 0.0 |
| 2 | C1-C2-C3-C4 9°; C7-C8-N11-C12 -171°; C8-N11-C12-O13 144°; N11-C12-N14-C15 -171°; C12-N14-C15-C16 -166° | 1.5 |
| 3 | C1-C2-C3-C4 130°; C7-C8-N11-C12 -65°; C8-N11-C12-O13 12°; N11-C12-N14-C15 -169°; C12-N14-C15-C16 -163° | 6.0 |
| 4 | C1-C2-C3-C4 15°; C7-C8-N11-C12 168°; C8-N11-C12-O13 13°; N11-C12-N14-C15 -172°; C12-N14-C15-C16 -161° | 10.1 |
| 5 | C1-C2-C3-C4 1°; C7-C8-N11-C12 -57°; C8-N11-C12-O13 -8°; N11-C12-N14-C15 170°; C12-N14-C15-C16 -75° | 13.0 |

## C=C[C@H]1CCNC[C@@]1(C#N)NC(=O)N[C@@H]1CCCNC1

| conformer | shape | energy above the lowest (kJ/mol) |
| --- | --- | --- |
| 1 | C1-C2-C3-C4 -14°; C7-C8-N11-C12 -138°; C8-N11-C12-O13 154°; N11-C12-N14-C15 -178°; C12-N14-C15-C16 -68°; C2 on C3 equatorial; C9 on C8 equatorial; N11 on C8 axial; N14 on C15 axial | 0.0 |
| 2 | C1-C2-C3-C4 -10°; C7-C8-N11-C12 -63°; C8-N11-C12-O13 11°; N11-C12-N14-C15 -170°; C12-N14-C15-C16 -160° | 13.0 |
| 3 | C1-C2-C3-C4 -6°; C7-C8-N11-C12 -67°; C8-N11-C12-O13 15°; N11-C12-N14-C15 -3°; C12-N14-C15-C16 -71° | 18.0 |
| 4 | C1-C2-C3-C4 -2°; C7-C8-N11-C12 -69°; C8-N11-C12-O13 -179°; N11-C12-N14-C15 -173°; C12-N14-C15-C16 -170° | 20.2 |
| 5 | C1-C2-C3-C4 144°; C7-C8-N11-C12 -60°; C8-N11-C12-O13 14°; N11-C12-N14-C15 -20°; C12-N14-C15-C16 -67° | 25.6 |

## C=C[C@H]1CCNC[C@]1(/C=N/[C@@]1(F)CCO[C@H](C=O)C1)NC(C)=O

| conformer | shape | energy above the lowest (kJ/mol) |
| --- | --- | --- |
| 1 | C1-C2-C3-C4 -2°; C7-C8-C9-N10 -118°; C9-N10-C11-F12 -2°; O15-C16-C17-O18 -175°; C7-C8-N20-C21 -55°; hydrogen bond N6-H···O23 2.12 Å | 0.0 |
| 2 | C1-C2-C3-C4 123°; C7-C8-C9-N10 -18°; C9-N10-C11-F12 -177°; O15-C16-C17-O18 -179°; C7-C8-N20-C21 171°; C2 on C3 axial; C9 on C8 equatorial; N20 on C8 axial; N10 on C11 equatorial; F12 on C11 axial; C17 on C16 axial | 2.2 |
| 3 | C1-C2-C3-C4 11°; C7-C8-C9-N10 114°; C9-N10-C11-F12 11°; O15-C16-C17-O18 6°; C7-C8-N20-C21 170°; C2 on C3 axial; C9 on C8 equatorial; N20 on C8 axial; N10 on C11 equatorial; F12 on C11 axial; C17 on C16 axial | 6.1 |
| 4 | C1-C2-C3-C4 121°; C7-C8-C9-N10 -174°; C9-N10-C11-F12 8°; O15-C16-C17-O18 7°; C7-C8-N20-C21 69°; C2 on C3 axial; C9 on C8 equatorial; N20 on C8 axial; N10 on C11 equatorial; F12 on C11 axial; C17 on C16 axial | 8.7 |
| 5 | C1-C2-C3-C4 -124°; C7-C8-C9-N10 131°; C9-N10-C11-F12 9°; O15-C16-C17-O18 -177°; C7-C8-N20-C21 177°; C2 on C3 axial; C9 on C8 equatorial; N20 on C8 axial; N10 on C11 equatorial; F12 on C11 axial; C17 on C16 axial | 17.2 |

## C=C[C@H]1CCNC[C@]1(/C=N\[C@@]1(F)CCO[C@H](C=O)C1)NC(C)=O

| conformer | shape | energy above the lowest (kJ/mol) |
| --- | --- | --- |
| 1 | C1-C2-C3-C4 -123°; C7-C8-C9-N10 -171°; C9-N10-C11-F12 -7°; O15-C16-C17-O18 -165°; C7-C8-N20-C21 70°; C2 on C3 axial; C9 on C8 equatorial; N20 on C8 axial; N10 on C11 axial; F12 on C11 equatorial; C17 on C16 equatorial | 0.0 |
| 2 | C1-C2-C3-C4 -122°; C7-C8-C9-N10 -171°; C9-N10-C11-F12 -6°; O15-C16-C17-O18 -3°; C7-C8-N20-C21 73°; C2 on C3 axial; C9 on C8 equatorial; N20 on C8 axial; N10 on C11 axial; F12 on C11 equatorial; C17 on C16 equatorial | 10.1 |
| 3 | C1-C2-C3-C4 7°; C7-C8-C9-N10 -167°; C9-N10-C11-F12 -16°; O15-C16-C17-O18 -177°; C7-C8-N20-C21 68° | 16.5 |
| 4 | C1-C2-C3-C4 -2°; C7-C8-C9-N10 -79°; C9-N10-C11-F12 26°; O15-C16-C17-O18 -147°; C7-C8-N20-C21 -176° | 20.4 |
| 5 | C1-C2-C3-C4 -1°; C7-C8-C9-N10 -59°; C9-N10-C11-F12 -19°; O15-C16-C17-O18 -165°; C7-C8-N20-C21 -64° | 23.0 |